Calculated bonds broken and formed (isolated molecules, 298.15 K, bond dissociation enthalpies in kJ/mol, from a machine-learned potential, ±2 kJ/mol):

O=C(CC1CC1)NCC1CC1 + Cl (hydrogen chloride) → O=C(CCl)NCC1CC1 + C1CC1 (cyclopropane)
Broken: C-C in O=C(CC1CC1)NCC1CC1 400.1, Cl-H in Cl (hydrogen chloride) 431.1
Formed: C-Cl in O=C(CCl)NCC1CC1 337.9, C-H in C1CC1 (cyclopropane) 454.7
ΔH = 831.2 - 792.6 = 38.6 kJ/mol